# Computed conformers (gas phase, atoms numbered as in the SMILES, hydrogens last, machine-learned potential, ±0.4 kJ/mol)

## COCC[N+](C)(C)[O-]

conformer,shape,relative energy (kJ/mol)
1,C1-O2-C3-C4 177°; O2-C3-C4-N5 -87°; C3-C4-N5-C6 65°,0.0
2,C1-O2-C3-C4 -83°; O2-C3-C4-N5 -86°; C3-C4-N5-C6 64°,7.3
3,C1-O2-C3-C4 177°; O2-C3-C4-N5 63°; C3-C4-N5-C6 -77°,8.5
4,C1-O2-C3-C4 -176°; O2-C3-C4-N5 -176°; C3-C4-N5-C6 73°,8.6
5,C1-O2-C3-C4 -88°; O2-C3-C4-N5 160°; C3-C4-N5-C6 63°,12.0

## COc1ccc(CC[N+](C)(C)[O-])cc1

conformer,shape,relative energy (kJ/mol)
1,C1-O2-C3-C4 0°; C5-C6-C7-C8 84°; C6-C7-C8-N9 -166°; C7-C8-N9-C10 177°,0.0
2,C1-O2-C3-C4 -2°; C5-C6-C7-C8 -99°; C6-C7-C8-N9 -162°; C7-C8-N9-C10 -62°,0.2
3,C1-O2-C3-C4 179°; C5-C6-C7-C8 59°; C6-C7-C8-N9 79°; C7-C8-N9-C10 167°,1.9
4,C1-O2-C3-C4 178°; C5-C6-C7-C8 115°; C6-C7-C8-N9 126°; C7-C8-N9-C10 68°,4.0